Calculated bond dissociation enthalpy by substituent (isolated molecules, 298.15 K, ±0.02 eV)

| substituent | molecule | product | bond dissociation enthalpy (eV) |
| --- | --- | --- | --- |
| carbamoyl | CCc1ccc(C(N)=O)[nH]1 | CCc1c[c]c(C(N)=O)[nH]1 + [H] | 5.139 |
| phenyl | CCc1ccc(-c2ccccc2)[nH]1 | CCc1c[c]c(-c2ccccc2)[nH]1 + [H] | 5.158 |
| acetyl | CCc1ccc(C(C)=O)[nH]1 | CCc1c[c]c(C(C)=O)[nH]1 + [H] | 5.163 |
| ethyl | CCc1ccc(CC)[nH]1 | CCc1[c]cc(CC)[nH]1 + [H] | 5.164 |
| methyl | CCc1ccc(C)[nH]1 | CCc1c[c]c(C)[nH]1 + [H] | 5.166 |
| cyclopropyl | CCc1ccc(C2CC2)[nH]1 | CCc1c[c]c(C2CC2)[nH]1 + [H] | 5.166 |
| hydroxymethyl | CCc1ccc(CO)[nH]1 | CCc1c[c]c(CO)[nH]1 + [H] | 5.168 |
| benzyl | CCc1ccc(Cc2ccccc2)[nH]1 | CCc1c[c]c(Cc2ccccc2)[nH]1 + [H] | 5.168 |
| amino | CCc1ccc(N)[nH]1 | CCc1c[c]c(N)[nH]1 + [H] | 5.172 |
| dimethylamino | CCc1ccc(N(C)C)[nH]1 | CCc1c[c]c(N(C)C)[nH]1 + [H] | 5.173 |
| formyl | CCc1ccc(C=O)[nH]1 | CCc1c[c]c(C=O)[nH]1 + [H] | 5.183 |
| mercapto | CCc1ccc(S)[nH]1 | CCc1c[c]c(S)[nH]1 + [H] | 5.195 |
| acetamido | CCc1ccc(NC(C)=O)[nH]1 | CCc1c[c]c(NC(C)=O)[nH]1 + [H] | 5.195 |
| methoxycarbonyl | CCc1ccc(C(=O)OC)[nH]1 | CCc1c[c]c(C(=O)OC)[nH]1 + [H] | 5.201 |
| methoxy | CCc1ccc(OC)[nH]1 | CCc1c[c]c(OC)[nH]1 + [H] | 5.204 |
| hydroxy | CCc1ccc(O)[nH]1 | CCc1c[c]c(O)[nH]1 + [H] | 5.208 |
| bromo | CCc1ccc(Br)[nH]1 | CCc1c[c]c(Br)[nH]1 + [H] | 5.223 |
| chloro | CCc1ccc(Cl)[nH]1 | CCc1c[c]c(Cl)[nH]1 + [H] | 5.228 |
| fluoro | CCc1ccc(F)[nH]1 | CCc1c[c]c(F)[nH]1 + [H] | 5.252 |
| nitro | CCc1ccc([N+](=O)[O-])[nH]1 | CCc1c[c]c([N+](=O)[O-])[nH]1 + [H] | 5.265 |